**Torsional energies, computed (gas phase, the rest relaxed at each angle, atoms numbered as in the SMILES, hydrogens last, machine-learned potential, ±0.4 kJ/mol)**

**COCC1CCCC1**

{"c1_o2_c3_c4_angle_degrees": 0, "relative_energy_kj_per_mol": 30}
{"c1_o2_c3_c4_angle_degrees": 30, "relative_energy_kj_per_mol": 18}
{"c1_o2_c3_c4_angle_degrees": 60, "relative_energy_kj_per_mol": 6}
{"c1_o2_c3_c4_angle_degrees": 90, "relative_energy_kj_per_mol": 6}
{"c1_o2_c3_c4_angle_degrees": 120, "relative_energy_kj_per_mol": 10}
{"c1_o2_c3_c4_angle_degrees": 150, "relative_energy_kj_per_mol": 5}
{"c1_o2_c3_c4_angle_degrees": 180, "relative_energy_kj_per_mol": 0}
{"c1_o2_c3_c4_angle_degrees": 210, "relative_energy_kj_per_mol": 5}
{"c1_o2_c3_c4_angle_degrees": 240, "relative_energy_kj_per_mol": 10}
{"c1_o2_c3_c4_angle_degrees": 270, "relative_energy_kj_per_mol": 6}
{"c1_o2_c3_c4_angle_degrees": 300, "relative_energy_kj_per_mol": 6}
{"c1_o2_c3_c4_angle_degrees": 330, "relative_energy_kj_per_mol": 18}

**C[C@@H](C=O)c1ccc(F)cc1**

{"c1_c2_c3_o4_angle_degrees": 0, "relative_energy_kj_per_mol": 0}
{"c1_c2_c3_o4_angle_degrees": 30, "relative_energy_kj_per_mol": 2}
{"c1_c2_c3_o4_angle_degrees": 60, "relative_energy_kj_per_mol": 8}
{"c1_c2_c3_o4_angle_degrees": 90, "relative_energy_kj_per_mol": 8}
{"c1_c2_c3_o4_angle_degrees": 120, "relative_energy_kj_per_mol": 7}
{"c1_c2_c3_o4_angle_degrees": 150, "relative_energy_kj_per_mol": 9}
{"c1_c2_c3_o4_angle_degrees": 180, "relative_energy_kj_per_mol": 13}
{"c1_c2_c3_o4_angle_degrees": 210, "relative_energy_kj_per_mol": 6}
{"c1_c2_c3_o4_angle_degrees": 240, "relative_energy_kj_per_mol": 4}
{"c1_c2_c3_o4_angle_degrees": 270, "relative_energy_kj_per_mol": 6}
{"c1_c2_c3_o4_angle_degrees": 300, "relative_energy_kj_per_mol": 7}
{"c1_c2_c3_o4_angle_degrees": 330, "relative_energy_kj_per_mol": 4}

**C=C(C)CC#N**

{"c1_c2_c4_c5_angle_degrees": 0, "relative_energy_kj_per_mol": 0}
{"c1_c2_c4_c5_angle_degrees": 30, "relative_energy_kj_per_mol": 5}
{"c1_c2_c4_c5_angle_degrees": 60, "relative_energy_kj_per_mol": 12}
{"c1_c2_c4_c5_angle_degrees": 90, "relative_energy_kj_per_mol": 6}
{"c1_c2_c4_c5_angle_degrees": 120, "relative_energy_kj_per_mol": 1}
{"c1_c2_c4_c5_angle_degrees": 150, "relative_energy_kj_per_mol": 5}
{"c1_c2_c4_c5_angle_degrees": 180, "relative_energy_kj_per_mol": 11}
{"c1_c2_c4_c5_angle_degrees": 210, "relative_energy_kj_per_mol": 5}
{"c1_c2_c4_c5_angle_degrees": 240, "relative_energy_kj_per_mol": 1}
{"c1_c2_c4_c5_angle_degrees": 270, "relative_energy_kj_per_mol": 6}
{"c1_c2_c4_c5_angle_degrees": 300, "relative_energy_kj_per_mol": 12}
{"c1_c2_c4_c5_angle_degrees": 330, "relative_energy_kj_per_mol": 5}

**COC(=O)[C@@H]1C=CC1**

{"c1_o2_c3_o4_angle_degrees": 0, "relative_energy_kj_per_mol": 0}
{"c1_o2_c3_o4_angle_degrees": 30, "relative_energy_kj_per_mol": 11}
{"c1_o2_c3_o4_angle_degrees": 60, "relative_energy_kj_per_mol": 37}
{"c1_o2_c3_o4_angle_degrees": 90, "relative_energy_kj_per_mol": 52}
{"c1_o2_c3_o4_angle_degrees": 120, "relative_energy_kj_per_mol": 49}
{"c1_o2_c3_o4_angle_degrees": 150, "relative_energy_kj_per_mol": 36}
{"c1_o2_c3_o4_angle_degrees": 180, "relative_energy_kj_per_mol": 29}
{"c1_o2_c3_o4_angle_degrees": 210, "relative_energy_kj_per_mol": 35}
{"c1_o2_c3_o4_angle_degrees": 240, "relative_energy_kj_per_mol": 50}
{"c1_o2_c3_o4_angle_degrees": 270, "relative_energy_kj_per_mol": 53}
{"c1_o2_c3_o4_angle_degrees": 300, "relative_energy_kj_per_mol": 37}
{"c1_o2_c3_o4_angle_degrees": 330, "relative_energy_kj_per_mol": 12}

**O=[N+]([O-])[C@@H]1C=CC2=CC=C[C@@H]21**

{"o1_n2_c4_c5_angle_degrees": 0, "relative_energy_kj_per_mol": 2}
{"o1_n2_c4_c5_angle_degrees": 30, "relative_energy_kj_per_mol": 0}
{"o1_n2_c4_c5_angle_degrees": 60, "relative_energy_kj_per_mol": 0}
{"o1_n2_c4_c5_angle_degrees": 90, "relative_energy_kj_per_mol": 1}
{"o1_n2_c4_c5_angle_degrees": 120, "relative_energy_kj_per_mol": 6}
{"o1_n2_c4_c5_angle_degrees": 150, "relative_energy_kj_per_mol": 6}
{"o1_n2_c4_c5_angle_degrees": 180, "relative_energy_kj_per_mol": 2}
{"o1_n2_c4_c5_angle_degrees": 210, "relative_energy_kj_per_mol": 0}
{"o1_n2_c4_c5_angle_degrees": 240, "relative_energy_kj_per_mol": 0}
{"o1_n2_c4_c5_angle_degrees": 270, "relative_energy_kj_per_mol": 1}
{"o1_n2_c4_c5_angle_degrees": 300, "relative_energy_kj_per_mol": 6}
{"o1_n2_c4_c5_angle_degrees": 330, "relative_energy_kj_per_mol": 6}